## Conformers of NCCC(=O)O/N=C\B(O)O, computed (isolated molecules, atoms numbered as in the SMILES, hydrogens last, from a machine-learned potential, ±0.4 kJ/mol)

conformer: shape, ΔE (kJ/mol)
1: H12-N1-C2-C3 -156°; N1-C2-C3-C4 -47°; C2-C3-C4-O5 -69°; C3-C4-O6-N7 -173°; C4-O6-N7-C8 141°; hydrogen bond O10-H···N1 1.93 Å, 0.00
2: H12-N1-C2-C3 -62°; N1-C2-C3-C4 58°; C2-C3-C4-O5 -98°; C3-C4-O6-N7 5°; C4-O6-N7-C8 -180°, 7.79
3: H12-N1-C2-C3 -176°; N1-C2-C3-C4 58°; C2-C3-C4-O5 76°; C3-C4-O6-N7 4°; C4-O6-N7-C8 173°, 9.25
4: H12-N1-C2-C3 60°; N1-C2-C3-C4 -178°; C2-C3-C4-O5 93°; C3-C4-O6-N7 175°; C4-O6-N7-C8 180°, 16.75